# Bond strengths, calculated (gas phase, 298.15 K, machine-learned potential, ±0.6 kcal/mol)

## NC(=S)CS

bond	radicals formed	bond dissociation enthalpy (kcal/mol)
C-N	amino radical ([NH2]) + S=[C]CS	101.0
N-H	[NH]C(=S)CS + hydrogen atom ([H])	95.8
S-H	NC(=S)C[S] + hydrogen atom ([H])	86.8
C-H	NC(=S)[CH]S + hydrogen atom ([H])	84.8
C-C	N[C]=S + [CH2]S	79.6
C-S	[CH2]C(N)=S + sulfanyl radical ([SH])	66.0

## C#CCC(CCN)Cc1ccccc1

bond	radicals formed	bond dissociation enthalpy (kcal/mol)
C-H	[C]#CCC(CCN)Cc1ccccc1 + hydrogen atom ([H])	133.0
C-C	[C]#C + [CH2]C(CCN)Cc1ccccc1	126.3
C-H	C#CCC(CCN)Cc1c[c]ccc1 + hydrogen atom ([H])	112.3
C-H	C#CCC(CCN)Cc1[c]cccc1 + hydrogen atom ([H])	112.3
C-H	C#CCC(CCN)Cc1cc[c]cc1 + hydrogen atom ([H])	111.9
C-C	C#CCC([CH2])CCN + phenyl radical ([c]1ccccc1)	103.8
N-H	C#CCC(CC[NH])Cc1ccccc1 + hydrogen atom ([H])	99.1
C-H	C#CCC([CH]CN)Cc1ccccc1 + hydrogen atom ([H])	98.5
C-H	C#CC[C](CCN)Cc1ccccc1 + hydrogen atom ([H])	98.2
C-H	C#CCC(C[CH]N)Cc1ccccc1 + hydrogen atom ([H])	91.4
C-C	C#CC[CH]Cc1ccccc1 + [CH2]CN	89.7
C-H	C#C[CH]C(CCN)Cc1ccccc1 + hydrogen atom ([H])	89.6
C-H	C#CCC([CH]c1ccccc1)CCN + hydrogen atom ([H])	88.8
C-N	C#CCC(C[CH2])Cc1ccccc1 + amino radical ([NH2])	84.7
C-C	C#CCC([CH2])Cc1ccccc1 + [CH2]N	81.9
C-C	C#C[CH2] + NCC[CH]Cc1ccccc1	78.1
C-C	C#CC[CH]CCN + benzyl radical ([CH2]c1ccccc1)	77.5

## OCCCCCCCc1ccccc1

bond	radicals formed	bond dissociation enthalpy (kcal/mol)
C-H	OCCCCCCCc1cc[c]cc1 + hydrogen atom ([H])	112.9
C-H	OCCCCCCCc1[c]cccc1 + hydrogen atom ([H])	112.5
C-H	OCCCCCCCc1c[c]ccc1 + hydrogen atom ([H])	112.4
O-H	[O]CCCCCCCc1ccccc1 + hydrogen atom ([H])	104.5
C-C	[CH2]CCCCCCO + phenyl radical ([c]1ccccc1)	102.8
C-H	OCCCC[CH]CCc1ccccc1 + hydrogen atom ([H])	99.0
C-H	OCCCCC[CH]Cc1ccccc1 + hydrogen atom ([H])	98.3
C-H	OCC[CH]CCCCc1ccccc1 + hydrogen atom ([H])	98.2
C-H	OC[CH]CCCCCc1ccccc1 + hydrogen atom ([H])	97.8
C-H	OCCC[CH]CCCc1ccccc1 + hydrogen atom ([H])	97.0
C-H	O[CH]CCCCCCc1ccccc1 + hydrogen atom ([H])	95.4
C-O	hydroxyl radical ([OH]) + [CH2]CCCCCCc1ccccc1	93.8
C-C	[CH2]CCCCO + [CH2]Cc1ccccc1	89.4
C-C	[CH2]CO + [CH2]CCCCc1ccccc1	88.9
C-C	[CH2]CCCO + [CH2]CCc1ccccc1	88.9
C-C	[CH2]CCO + [CH2]CCCc1ccccc1	88.6
C-H	OCCCCCC[CH]c1ccccc1 + hydrogen atom ([H])	88.2
C-C	[CH2]O + [CH2]CCCCCc1ccccc1	86.0
C-C	[CH2]CCCCCO + benzyl radical ([CH2]c1ccccc1)	77.1